# Geometry, calculated (isolated molecules, Å, at the energy minimum)

## COC(=O)[C@@H]1CCC=C[C@H]1c1ccc(Cl)cc1, C14H15ClO2

Rotational constants (GHz): 0.636, 0.259, 0.205

32
COC(=O)[C@@H]1CCC=C[C@H]1c1ccc(Cl)cc1
H -0.82 -2.48 -0.71
C 0.77 -0.64 0.50
C 2.88 1.46 0.89
C 2.50 0.46 1.94
H -0.01 1.09 -4.26
H 1.18 -1.47 -0.08
C -2.73 -0.51 2.01
C 1.57 -0.48 1.76
H -1.33 2.21 -3.79
C -3.37 -1.49 1.27
H -0.87 0.51 2.35
C -2.70 -2.21 0.29
Cl -5.04 -1.82 1.57
H 2.93 0.23 -0.88
C 0.88 0.62 -0.37
H 0.30 1.42 0.09
H -3.27 0.04 2.77
H -1.52 0.44 -3.59
O 0.47 -0.66 -2.37
H 3.96 1.55 0.85
C -1.35 -1.94 0.06
C 2.34 1.06 -0.48
H 3.02 0.52 2.89
H 2.50 2.45 1.17
C -0.68 -0.96 0.79
H 2.43 1.90 -1.18
C 0.33 0.36 -1.75
C -1.38 -0.25 1.76
H -3.22 -2.97 -0.27
O -0.31 1.44 -2.23
C -0.82 1.28 -3.56
H 1.36 -1.19 2.56

## COC(=O)[C@@H]1CCC=C[C@H]1c1cccs1, C12H14O2S

Rotational constants (GHz): 0.640, 0.512, 0.331

29
COC(=O)[C@@H]1CCC=C[C@H]1c1cccs1
H -1.17 3.77 -1.29
H 0.37 3.16 0.44
H -0.39 0.31 4.83
C 0.56 0.65 1.45
C 0.28 -1.36 -0.79
C -1.39 1.77 -2.22
O 1.46 -1.55 -0.96
H 0.37 0.62 -2.68
C -0.60 0.47 -2.21
H 1.88 -0.83 4.15
H 0.45 -3.83 -1.63
O -0.61 -2.35 -0.63
C -0.38 -0.01 -0.77
C 1.24 -0.28 3.47
H 1.51 0.90 -0.39
H -1.36 2.22 -3.21
H 0.68 -3.80 0.12
C -0.04 -3.67 -0.68
H -0.88 -4.35 -0.55
S -0.70 1.09 2.54
C 0.00 2.40 -0.24
H 2.39 -0.46 1.58
H -1.34 -0.10 -0.27
C 1.52 -0.08 2.09
C 0.49 1.00 -0.01
C -0.85 2.74 -1.21
H -1.13 -0.30 -2.78
C 0.06 0.29 3.85
H -2.44 1.57 -2.00